## Computed conformers (gas phase, atoms numbered as in the SMILES, hydrogens last, machine-learned potential, ±0.1 kcal/mol)

### C#CC[C@@H]1C(=O)OC[C@@H]1N(C)C

| conformer | shape | relative energy (kcal/mol) |
| --- | --- | --- |
| 1 | C2-C3-C4-C5 -172°; C8-C9-N10-C11 -47° | 0.00 |
| 2 | C2-C3-C4-C5 52°; C8-C9-N10-C11 52° | 1.22 |
| 3 | C2-C3-C4-C5 -169°; C8-C9-N10-C11 165° | 1.62 |
| 4 | C2-C3-C4-C5 -71°; C8-C9-N10-C11 56° | 1.96 |
| 5 | C2-C3-C4-C5 -159°; C8-C9-N10-C11 171° | 2.00 |

### C#CC[C@@H]1C(=O)OC[C@H]1N(C)C

| conformer | shape | relative energy (kcal/mol) |
| --- | --- | --- |
| 1 | C2-C3-C4-C5 71°; C8-C9-N10-C11 -63° | 0.00 |
| 2 | C2-C3-C4-C5 65°; C8-C9-N10-C11 62° | 0.51 |
| 3 | C2-C3-C4-C5 72°; C8-C9-N10-C11 77° | 0.77 |
| 4 | C2-C3-C4-C5 -179°; C8-C9-N10-C11 53° | 1.02 |
| 5 | C2-C3-C4-C5 -177°; C8-C9-N10-C11 -173° | 2.00 |

### CSCC[C@@H](C)S

| conformer | shape | relative energy (kcal/mol) |
| --- | --- | --- |
| 1 | C1-S2-C3-C4 -178°; S2-C3-C4-C5 -55°; C3-C4-C5-C6 -175°; C4-C5-S7-H19 74° | 0.00 |
| 2 | C1-S2-C3-C4 -69°; S2-C3-C4-C5 -64°; C3-C4-C5-C6 172°; C4-C5-S7-H19 -66° | 0.04 |
| 3 | C1-S2-C3-C4 73°; S2-C3-C4-C5 -178°; C3-C4-C5-C6 174°; C4-C5-S7-H19 -65° | 0.71 |
| 4 | C1-S2-C3-C4 63°; S2-C3-C4-C5 56°; C3-C4-C5-C6 59°; C4-C5-S7-H19 178° | 0.74 |
| 5 | C1-S2-C3-C4 -179°; S2-C3-C4-C5 -177°; C3-C4-C5-C6 172°; C4-C5-S7-H19 -67° | 0.81 |

### CP(C)c1cnc(B(O)O)[nH]1

| conformer | shape | relative energy (kcal/mol) |
| --- | --- | --- |
| 1 | C1-P2-C4-C5 53°; N6-C7-B8-O9 0°; C7-B8-O9-H19 0°; C7-B8-O10-H20 -180° | 0.00 |
| 2 | C1-P2-C4-C5 63°; N6-C7-B8-O9 -180°; C7-B8-O9-H19 -180°; C7-B8-O10-H20 0° | 0.03 |
| 3 | C1-P2-C4-C5 -133°; N6-C7-B8-O9 0°; C7-B8-O9-H19 0°; C7-B8-O10-H20 -180° | 0.14 |

### CO[C@@H]1C[C@H](Cl)C(=O)O1

| conformer | shape | relative energy (kcal/mol) |
| --- | --- | --- |
| 1 | C1-O2-C3-C4 -179° | 0.00 |
| 2 | C1-O2-C3-C4 -176° | 0.54 |
| 3 | C1-O2-C3-C4 60° | 2.65 |
| 4 | C1-O2-C3-C4 57° | 2.86 |
| 5 | C1-O2-C3-C4 -84° | 3.77 |

### O/N=C/c1cnnnc1/N=C/[C@@H]1CCOCO1

| conformer | shape | relative energy (kcal/mol) |
| --- | --- | --- |
| 1 | H18-O1-N2-C3 -179°; N2-C3-C4-C5 10°; N8-C9-N10-C11 -37°; N10-C11-C12-C13 -94°; C11 on C12 equatorial | 0.00 |
| 2 | H18-O1-N2-C3 -179°; N2-C3-C4-C5 9°; N8-C9-N10-C11 -40°; N10-C11-C12-C13 -101°; C11 on C12 equatorial | 0.02 |
| 3 | H18-O1-N2-C3 180°; N2-C3-C4-C5 -7°; N8-C9-N10-C11 35°; N10-C11-C12-C13 118°; C11 on C12 equatorial | 1.66 |
| 4 | H18-O1-N2-C3 179°; N2-C3-C4-C5 162°; N8-C9-N10-C11 -53°; N10-C11-C12-C13 -98°; C11 on C12 equatorial | 2.62 |
| 5 | H18-O1-N2-C3 -179°; N2-C3-C4-C5 -160°; N8-C9-N10-C11 50°; N10-C11-C12-C13 -75°; C11 on C12 equatorial | 2.80 |